Distorted molecules, calculated positions (Å), relaxed positions (Å), forces (kcal/mol/Å, ±0.2) and work on the way back, half of force times distance (kcal/mol). Atoms in the order of the SMILES, hydrogens last

O=CC[C@@H](CCO)COc1ccccc1

atom x y z x0 y0 z0 Fx Fy Fz work
O1 0.455 2.385 -3.547 0.400 2.402 -3.546 8.2 -19.3 -4.0 -0.4
C2 0.156 2.692 -2.426 0.115 2.745 -2.422 -37.1 67.5 19.6 2.6
C3 -0.050 1.873 -1.183 0.006 1.834 -1.236 79.6 -63.9 -56.5 5.0
C4 0.380 0.350 -1.480 0.371 0.371 -1.479 33.0 46.8 -7.3 0.3
C5 1.889 0.070 -1.283 1.860 0.086 -1.281 -12.4 49.3 -5.9 0.6
C6 2.803 0.841 -2.253 2.781 0.840 -2.226 -28.7 -15.5 -15.6 0.1
O7 2.604 0.516 -3.656 2.560 0.513 -3.583 9.3 -1.6 35.4 1.1
C8 -0.367 -0.508 -0.617 -0.464 -0.525 -0.583 -116.8 -27.2 27.4 6.4
O9 -0.214 -0.222 0.717 -0.205 -0.155 0.763 25.5 25.1 50.5 2.1
C10 -0.884 -0.881 1.730 -0.874 -0.829 1.739 23.2 16.1 -53.1 0.3
C11 -0.549 -0.434 2.982 -0.593 -0.430 3.048 -53.1 -55.1 35.9 2.2
C12 -1.178 -1.067 4.038 -1.227 -1.051 4.110 -19.5 -9.2 67.9 2.8
C13 -2.152 -2.109 3.877 -2.145 -2.077 3.885 27.2 32.5 35.3 0.8
C14 -2.433 -2.455 2.608 -2.414 -2.470 2.583 19.4 6.5 -33.2 0.6
C15 -1.783 -1.893 1.498 -1.785 -1.853 1.502 9.0 23.4 68.0 0.6
H16 -0.133 3.807 -2.252 -0.113 3.805 -2.217 11.6 -28.0 -3.2 0.1
H17 0.625 2.240 -0.426 0.595 2.268 -0.423 -3.7 8.9 11.0 0.2
H18 -1.043 1.867 -0.898 -1.034 1.926 -0.898 -45.9 10.8 16.3 0.1
H19 0.092 0.047 -2.480 0.100 0.115 -2.507 -0.1 7.2 -9.2 0.4
H20 2.025 -0.966 -1.395 2.030 -0.982 -1.427 8.7 -32.6 -2.9 0.3
H21 2.127 0.363 -0.248 2.133 0.322 -0.250 3.6 -4.2 -7.1 0.1
H22 2.644 1.898 -2.108 2.698 1.921 -2.070 2.2 11.9 1.0 0.2
H23 3.808 0.615 -2.022 3.813 0.569 -2.007 25.7 -4.8 2.6 0.2
H24 1.805 0.986 -3.878 1.778 1.001 -3.868 -10.6 4.8 -9.1 0.1
H25 -0.216 -1.544 -0.729 -0.198 -1.575 -0.740 14.4 -34.4 -17.1 0.8
H26 -1.501 -0.373 -0.791 -1.529 -0.399 -0.801 28.2 -4.1 -8.7 -0.3
H27 0.066 0.331 3.237 0.122 0.364 3.204 44.3 48.8 -1.3 2.1
H28 -0.985 -0.747 5.139 -1.006 -0.735 5.120 -2.0 -9.2 -50.1 0.4
H29 -2.655 -2.590 4.739 -2.639 -2.560 4.715 11.8 11.6 -15.8 0.5
H30 -3.101 -3.211 2.427 -3.121 -3.266 2.394 -37.5 -38.6 -10.1 1.6
H31 -1.979 -2.158 0.542 -2.012 -2.178 0.498 -17.4 -23.3 -60.4 1.8

Sum of the work: 33.7 kcal/mol. Energy above the relaxed shape: 33.7 kcal/mol

O=C/C=N/O

atom x y z x0 y0 z0 Fx Fy Fz work
O1 -2.138 0.293 -0.981 -2.265 0.393 -1.045 -23.9 27.2 7.3 2.6
C2 -1.205 0.607 -0.241 -1.314 0.629 -0.337 -49.6 -29.8 -48.1 4.7
C3 -0.129 -0.316 -0.422 -0.145 -0.262 -0.260 53.1 886.3 646.0 75.8
N4 0.811 0.081 0.681 0.793 0.103 0.527 -62.2 -73.6 -140.7 10.6
O5 1.907 -0.784 0.543 1.836 -0.800 0.522 -83.7 -23.5 -94.2 4.1
H6 -1.308 1.475 0.469 -1.260 1.526 0.299 17.9 -20.4 -11.2 0.9
H7 -0.087 -0.938 -0.784 -0.107 -1.173 -0.850 56.5 -799.5 -480.8 109.2
H8 2.325 -0.515 1.256 2.461 -0.417 1.143 91.9 33.3 121.7 1.0

Sum of the work: 209.0 kcal/mol. Energy above the relaxed shape: 158.7 kcal/mol